# Vibrations (computed, isolated molecules, harmonic)

## c1ccc(Cc2ccc(C3CC3)cc2)cc1, C16H16

Frequencies (harmonic, cm-1): 15, 17, 36, 67, 118, 157, 213, 250, 260, 345, 384, 406, 410, 415, 467, 528, 535, 604, 628, 648, 702, 710, 738, 763, 796, 810, 830, 841, 848, 856, 858, 917, 927, 928, 943, 965, 982, 987, 1004, 1019, 1038, 1050, 1052, 1066, 1074, 1098, 1127, 1133, 1171, 1187, 1199, 1203, 1207, 1208, 1226, 1233, 1250, 1304, 1328, 1341, 1356, 1366, 1410, 1453, 1476, 1483, 1491, 1516, 1532, 1558, 1620, 1633, 1653, 1666, 3037, 3082, 3143, 3147, 3163, 3164, 3168, 3169, 3170, 3179, 3182, 3185, 3194, 3206, 3230, 3243
Zero-point energy: 170.5 kcal/mol
Entropy at 298.15 K (vibrations below 60 cm^-1 counted as 60): 485.8 J/(mol K)
Rotational constants (GHz): 1.295, 0.236, 0.227

## COC(=O)C=C=CCCl, C6H7ClO2

Frequencies (harmonic, cm-1): 43, 58, 59, 115, 148, 167, 239, 282, 354, 395, 487, 566, 666, 714, 759, 820, 863, 896, 917, 1037, 1079, 1134, 1186, 1190, 1220, 1273, 1302, 1313, 1438, 1480, 1491, 1496, 1509, 1781, 2023, 3067, 3098, 3150, 3163, 3176, 3181, 3195
Zero-point energy: 75.1 kcal/mol
Entropy at 298.15 K (vibrations below 60 cm^-1 counted as 60): 425.2 J/(mol K)
Rotational constants (GHz): 4.079, 0.456, 0.424

## CC(=O)N/C=C\[C@@H](C=O)Oc1ccccc1, C12H13NO3

Frequencies (harmonic, cm-1): 27, 34, 37, 58, 80, 106, 112, 150, 174, 198, 215, 250, 314, 352, 378, 419, 438, 513, 521, 572, 594, 601, 612, 628, 678, 685, 702, 740, 764, 833, 835, 903, 934, 979, 980, 997, 999, 1004, 1016, 1046, 1054, 1061, 1100, 1106, 1133, 1165, 1172, 1198, 1260, 1274, 1286, 1302, 1323, 1340, 1361, 1386, 1406, 1415, 1478, 1492, 1497, 1532, 1546, 1639, 1651, 1706, 1766, 1776, 2990, 3004, 3056, 3132, 3165, 3186, 3193, 3206, 3206, 3213, 3218, 3226, 3553
Zero-point energy: 144.7 kcal/mol
Entropy at 298.15 K (vibrations below 60 cm^-1 counted as 60): 529.8 J/(mol K)
Rotational constants (GHz): 1.062, 0.243, 0.212

## C=Cc1snnc1C, C5H6N2S

Frequencies (harmonic, cm-1): 32, 64, 171, 190, 265, 307, 467, 502, 537, 637, 643, 648, 722, 830, 936, 966, 998, 1007, 1065, 1095, 1225, 1285, 1329, 1360, 1417, 1451, 1497, 1497, 1543, 1673, 3049, 3115, 3151, 3154, 3172, 3250
Zero-point energy: 64.7 kcal/mol
Entropy at 298.15 K (vibrations below 60 cm^-1 counted as 60): 375.6 J/(mol K)
Rotational constants (GHz): 2.508, 1.828, 1.064